Conformers (calculated, gas phase, atoms numbered as in the SMILES, hydrogens last, from a machine-learned potential, ±0.1 kcal/mol):

**CN[C@@]12NCCC[C@@H]1CC[C@@H]2C(C)=O**

conformer: shape, ΔE (kcal/mol)
1: C1-N2-C3-N4 69°; C10-C11-C12-C13 80°; N2 on C3 axial; C11 on C3 equatorial; C9 on C8 axial; hydrogen bond N4-H···O14 2.11 Å, 0.00
2: C1-N2-C3-N4 -166°; C10-C11-C12-C13 148°; N2 on C3 axial; C11 on C3 equatorial; C9 on C8 axial, 0.68
3: C1-N2-C3-N4 -67°; C10-C11-C12-C13 44°; N2 on C3 axial; C11 on C3 equatorial; C9 on C8 axial; hydrogen bond N2-H···O14 2.28 Å; hydrogen bond N4-H···O14 2.28 Å, 1.70
4: C1-N2-C3-N4 -163°; C10-C11-C12-C13 90°; N2 on C3 axial; C11 on C3 equatorial; C9 on C8 axial; hydrogen bond N4-H···O14 2.11 Å, 1.71

**CN[C@@]12NCCC[C@H]1CC[C@H]2C(C)=O**

1: C1-N2-C3-N4 40°; C10-C11-C12-C13 12°; N2 on C3 axial; C11 on C3 equatorial; C9 on C8 equatorial, 0.00
2: C1-N2-C3-N4 48°; C10-C11-C12-C13 -163°; N2 on C3 axial; C11 on C3 equatorial; C9 on C8 equatorial, 0.22
3: C1-N2-C3-N4 49°; C10-C11-C12-C13 -163°; N2 on C3 axial; C11 on C3 equatorial; C9 on C8 equatorial, 0.83
4: C1-N2-C3-N4 72°; C10-C11-C12-C13 -20°; N2 on C3 axial; C11 on C3 equatorial; C9 on C8 equatorial, 1.80

**CP(C)/C=C/C(=O)OCc1ccco1**

1: C1-P2-C4-C5 23°; C4-C5-C6-O7 -1°; C5-C6-O8-C9 -178°; C6-O8-C9-C10 82°; O8-C9-C10-C11 -92°, 0.00
2: C1-P2-C4-C5 126°; C4-C5-C6-O7 0°; C5-C6-O8-C9 -178°; C6-O8-C9-C10 81°; O8-C9-C10-C11 -91°, 0.00
3: C1-P2-C4-C5 22°; C4-C5-C6-O7 0°; C5-C6-O8-C9 178°; C6-O8-C9-C10 -81°; O8-C9-C10-C11 93°, 0.05
4: C1-P2-C4-C5 22°; C4-C5-C6-O7 177°; C5-C6-O8-C9 178°; C6-O8-C9-C10 -81°; O8-C9-C10-C11 95°, 0.51
5: C1-P2-C4-C5 122°; C4-C5-C6-O7 -3°; C5-C6-O8-C9 -179°; C6-O8-C9-C10 172°; O8-C9-C10-C11 104°, 1.76

**COC(=O)c1ccc(N(C)C)o1**

1: C1-O2-C3-O4 0°; O2-C3-C5-C6 3°; C7-C8-N9-C10 150°, 0.00
2: C1-O2-C3-O4 0°; O2-C3-C5-C6 -178°; C7-C8-N9-C10 148°, 0.15